A distorted molecule: computed positions (Å) and forces (eV/Å, ±0.009); atoms in the order of the SMILES, hydrogens last

O=CC=C=CCC(=O)O:

Energy above the relaxed shape: 0.367 eV

Positions:
O1 -0.905 -0.807 -4.140
C2 -0.900 -0.575 -2.954
C3 -0.239 -1.443 -1.961
C4 -0.251 -1.118 -0.688
C5 -0.277 -0.741 0.560
C6 0.790 0.113 1.178
C7 0.208 1.270 1.948
O8 -0.956 1.433 2.198
O9 1.175 2.113 2.357
H10 -1.398 0.316 -2.537
H11 0.248 -2.339 -2.323
H12 -1.098 -1.057 1.193
H13 1.386 -0.469 1.885
H14 1.397 0.450 0.518
H15 0.736 2.812 2.858

Forces:
O1 -0.005 0.004 0.015
C2 0.016 -0.026 -0.001
C3 -0.006 0.020 -0.003
C4 0.017 0.007 -0.033
C5 -0.074 -0.042 0.101
C6 -3.836 -2.141 4.235
C7 -0.158 -0.053 0.102
O8 0.045 0.014 -0.005
O9 0.025 0.001 -0.015
H10 -0.002 0.009 -0.002
H11 -0.006 -0.006 -0.001
H12 0.006 0.003 -0.025
H13 -0.070 -0.028 0.071
H14 4.051 2.242 -4.425
H15 0.000 -0.002 -0.013

Bond to hydrogen, length, relaxed length, force on H away from its neighbour:
C2–H10 1.103 1.103 0.007
C3–H11 1.082 1.082 0.003
C5–H12 1.084 1.084 -0.020
C6–H13 1.093 1.093 0.023
C6–H14 0.958 1.089 6.404
O9–H15 0.966 0.966 -0.008